Bonds broken and formed, computed (gas phase, 298.15 K, bond dissociation enthalpies in kcal/mol, ±0.5 kcal/mol)

C=CCNC(=O)NCC#N + O -> N#CO + C=CCNC(=O)NC; broken C-C in C=CCNC(=O)NCC#N 111.7, O-H in O 118.6; formed C-O in N#CO 117.6, C-H in C=CCNC(=O)NC 94.5; ΔH 230.3 - 212.1 = 18.2 kcal/mol

C=CNC(=O)NBr + N -> C=CN + NC(=O)NBr; broken C-N in C=CNC(=O)NBr 108.9, N-H in N 107.2; formed C-N in C=CN 102.1, N-H in NC(=O)NBr 110.9; ΔH 216.1 - 213.0 = 3.1 kcal/mol